## Proton affinities, calculated (gas phase, 298.15 K, ±2 kJ/mol)

### CC(=O)OC=CN(C)C

ion formed	atom	proton affinity (kJ/mol)
CC(=O)OC=C[NH+](C)C	N	944.9
CC(=[OH+])OC=CN(C)C	O	868.3

### CC(=O)OC=C[N+](=O)[O-]

ion formed	atom	proton affinity (kJ/mol)
CC(=[OH+])OC=C[N+](=O)[O-]	O	751.3

### CC(C)(C)C=CB(O)O

ion formed	atom	proton affinity (kJ/mol)
CC(C)(C)C=CB(O)[OH2+]	O	779.5

### CC(C)(C)C=CC=O

ion formed	atom	proton affinity (kJ/mol)
CC(C)(C)C=CC=[OH+]	O	845.3

### CC(C)(C)C=CCC#N

ion formed	atom	proton affinity (kJ/mol)
CC(C)(C)C=CCC#[NH+]	N	804.4